Calculated reaction energies (gas phase, 298.15 K, ±0.019 to 0.04 eV):

reaction: type, heat of reaction (eV), Gibbs energy of reaction (eV), log10 K
CCCPBr + C (methane) → CCC (propane) + CPBr: exchange of groups with methane, 0.107, 0.045, -0.8
CCCPBr + ClCl (chlorine) → CCC(Cl)PBr + Cl (hydrogen chloride): chlorination of a saturated carbon, -1.268, -1.239, 20.9
CCCPBr + ClCl (chlorine) → CC(Cl)CPBr + Cl (hydrogen chloride): chlorination of a saturated carbon, -1.336, -1.291, 21.8
C=CC1CCCC(S)O1 + C (methane) → C=C (ethylene) + CC1CCCC(S)O1: exchange of groups with methane, 0.126, 0.092, -1.6
C=CC1CCCC(S)O1 + BrBr (bromine) → SC1CCCC(C(Br)CBr)O1: addition of bromine to the C=C bond, -1.291, -0.778, 13.2
C=CC1CCCC(S)O1 + C=CC=C (1,3-butadiene) → SC1CCCC(C2CC=CCC2)O1: Diels-Alder reaction with 1,3-butadiene, -1.774, -1.130, 19.1
C=CC1CCCC(S)O1 + Cl (hydrogen chloride) → CC(Cl)C1CCCC(S)O1: addition of hydrogen chloride to the C=C bond, -0.818, -0.347, 5.9
C=CC1CCCC(S)O1 + Br (hydrogen bromide) → CC(Br)C1CCCC(S)O1: addition of hydrogen bromide to the C=C bond, -0.861, -0.384, 6.5
C=CC1CCCC(S)O1 + Cl (hydrogen chloride) → SC1CCCC(CCCl)O1: addition of hydrogen chloride to the C=C bond, -0.757, -0.287, 4.9
C=CC1CCCC(S)O1 + ClCl (chlorine) → C=CC1OC(S)CCC1Cl + Cl (hydrogen chloride): chlorination of a saturated carbon, -1.327, -1.304, 22.0
C=CC1CCCC(S)O1 + Br (hydrogen bromide) → SC1CCCC(CCBr)O1: addition of hydrogen bromide to the C=C bond, -0.793, -0.344, 5.8
CC(C)CSCCN + ClCl (chlorine) → CC(C)C(Cl)SCCN + Cl (hydrogen chloride): chlorination of a saturated carbon, -1.299, -1.266, 21.4
CC(C)CSCCN + ClCl (chlorine) → CC(CCl)CSCCN + Cl (hydrogen chloride): chlorination of a saturated carbon, -1.218, -1.191, 20.1
CC(C)CSCCN + C (methane) → CCN (ethylamine) + CSCC(C)C: exchange of groups with methane, 0.180, 0.065, -1.1
CC(C)CSCCN + OO (hydrogen peroxide) → CC(C)CS(=O)CCN + O (water): oxidation of the sulfur atom with hydrogen peroxide, -2.267, -2.212, 37.4
CC(C)CSCCN + C (methane) → CC (ethane) + CCCSCCN: exchange of groups with methane, 0.213, 0.155, -2.6
FC(F)(F)OC=CBr + Cl (hydrogen chloride) → FC(F)(F)OCC(Cl)Br: addition of hydrogen chloride to the C=C bond, -0.569, -0.098, 1.7
FC(F)(F)OC=CBr + BrBr (bromine) → FC(F)(F)OC(Br)C(Br)Br: addition of bromine to the C=C bond, -0.956, -0.440, 7.4
FC(F)(F)OC=CBr + O (water) → OC(Br)COC(F)(F)F: addition of water to the C=C bond, -0.637, -0.136, 2.3
FC(F)(F)OC=CBr + [H][H] (hydrogen) → FC(F)(F)OCCBr: hydrogenation of the C=C bond, -1.408, -1.049, 17.7
FC(F)(F)OC=CBr + Br (hydrogen bromide) → FC(F)(F)OC(Br)CBr: addition of hydrogen bromide to the C=C bond, -0.772, -0.293, 5.0
FC(F)(F)OC=CBr + C=CC=C (1,3-butadiene) → FC(F)(F)OC1CC=CCC1Br: Diels-Alder reaction with 1,3-butadiene, -1.995, -1.336, 22.6
FC(F)(F)OC=CBr + Cl (hydrogen chloride) → FC(F)(F)OC(Cl)CBr: addition of hydrogen chloride to the C=C bond, -0.714, -0.238, 4.0
FC(F)(F)OC=CBr + O (water) → OC(CBr)OC(F)(F)F: addition of water to the C=C bond, -0.844, -0.339, 5.7
CC(C)(C)C1(NN)CCCCC2CCCC21 + ClCl (chlorine) → CC(C)(C)C1(NN)CCCCC2C(Cl)CCC21 + Cl (hydrogen chloride): chlorination of a saturated carbon, -1.428, -1.391, 23.5
CC(C)(C)C1(NN)CCCCC2CCCC21 + C (methane) → CC(C)C (isobutane) + CC1(NN)CCCCC2CCCC21: exchange of groups with methane, -0.241, -0.398, 6.7
CC(C)(C)C1(NN)CCCCC2CCCC21 + ClCl (chlorine) → CC(C)(C)C1(NN)CCCCC2CC(Cl)CC21 + Cl (hydrogen chloride): chlorination of a saturated carbon, -1.381, -1.380, 23.3
CC(C)(C)C1(NN)CCCCC2CCCC21 + C (methane) → CC (ethane) + CC(C)C1(NN)CCCCC2CCCC21: exchange of groups with methane, -0.010, -0.104, 1.8
COC(=O)CNS(=O)(=O)CC(C)=O + ClCl (chlorine) → COC(=O)CNS(=O)(=O)CC(=O)CCl + Cl (hydrogen chloride): chlorination of a saturated carbon, -1.068, -1.034, 17.5
COC(=O)CNS(=O)(=O)CC(C)=O + ClCl (chlorine) → COC(=O)C(Cl)NS(=O)(=O)CC(C)=O + Cl (hydrogen chloride): chlorination of a saturated carbon, -1.154, -1.142, 19.3
COC(=O)CNS(=O)(=O)CC(C)=O + CN (methylamine) → CN=C(C)CS(=O)(=O)NCC(=O)OC + O (water): imine formation with methylamine, -0.093, -0.062, 1.1
COC(=O)CNS(=O)(=O)CC(C)=O + C#N (hydrogen cyanide) → COC(=O)CNS(=O)(=O)CC(C)(O)C#N: addition of hydrogen cyanide to the carbonyl group, -0.471, 0.031, -0.5
COC(=O)CNS(=O)(=O)CC(C)=O + C (methane) → CC (ethane) + COC(=O)CNS(=O)(=O)CC=O: exchange of groups with methane, 0.486, 0.440, -7.4
COC(=O)CNS(=O)(=O)CC(C)=O + C (methane) → CC(C)=O (acetone) + COC(=O)CNS(C)(=O)=O: exchange of groups with methane, 0.082, -0.068, 1.1
COC(=O)CNS(=O)(=O)CC(C)=O + O (water) → COC(=O)CNS(=O)(=O)CC(C)(O)O: hydration of the carbonyl group, -0.352, 0.169, -2.9
COC(=O)CNS(=O)(=O)CC(C)=O + CO (methanol) → COC(=O)CNS(=O)(=O)CC(C)(O)OC: addition of methanol to the carbonyl group, -0.316, 0.251, -4.3
COCN(C)C(C)=O + C (methane) → CC (ethane) + COCN(C)C=O: exchange of groups with methane, 0.271, 0.227, -3.8
COCN(C)C(C)=O + O (water) → CC(=O)O (acetic acid) + CNCOC: hydrolysis of the C(=O)-N bond, 0.196, 0.130, -2.2
COCN(C)C(C)=O + ClCl (chlorine) → CC(=O)N(C)COCCl + Cl (hydrogen chloride): chlorination of a saturated carbon, -1.421, -1.357, 22.9
COCN(C)C(C)=O + ClCl (chlorine) → COCN(C)C(=O)CCl + Cl (hydrogen chloride): chlorination of a saturated carbon, -1.068, -1.027, 17.4
NCCC(=NO)C1CC1 + [H][H] (hydrogen) → CCCC(CCN)=NO: opening of the three-membered ring with hydrogen, -1.582, -1.236, 20.9
NCCC(=NO)C1CC1 + [H][H] (hydrogen) → CC(C)C(CCN)=NO: opening of the three-membered ring with hydrogen, -1.591, -1.238, 20.9
NCCC(=NO)C1CC1 + ClCl (chlorine) → NC(Cl)CC(=NO)C1CC1 + Cl (hydrogen chloride): chlorination of a saturated carbon, -1.551, -1.511, 25.5
NCCC(=NO)C1CC1 + C (methane) → CCCN + ON=CC1CC1: exchange of groups with methane, 0.304, 0.200, -3.4
NCCC(=NO)C1CC1 + C (methane) → CC(=NO)C1CC1 + CCN (ethylamine): exchange of groups with methane, 0.101, 0.009, -0.2
NCCC(=NO)C1CC1 + [H][H] (hydrogen) → NCCC(NO)C1CC1: hydrogenation of the C=N bond, -0.483, -0.120, 2.0
NCCC(=NO)C1CC1 + ClCl (chlorine) → NCCC(=NO)C1CC1Cl + Cl (hydrogen chloride): chlorination of a saturated carbon, -1.240, -1.199, 20.3
CC(C)(C)c1cccc(CCCN)c1 + ClCl (chlorine) → CC(C)(C)c1cc(CCCN)ccc1Cl + Cl (hydrogen chloride): chlorination of the aromatic ring, -1.128, -1.095, 18.5
CC(C)(C)c1cccc(CCCN)c1 + ClCl (chlorine) → CC(C)(C)c1cccc(CCC(N)Cl)c1 + Cl (hydrogen chloride): chlorination of a saturated carbon, -1.603, -1.555, 26.3
CC(C)(C)c1cccc(CCCN)c1 + C (methane) → CCN (ethylamine) + CCc1cccc(C(C)(C)C)c1: exchange of groups with methane, 0.167, 0.049, -0.8
CC(C)(C)c1cccc(CCCN)c1 + O[N+](=O)[O-] (nitric acid) → CC(C)(C)c1cc(CCCN)cc([N+](=O)[O-])c1 + O (water): nitration of the aromatic ring with nitric acid, -1.398, -1.329, 22.5
CC(C)(C)c1cccc(CCCN)c1 + ClCl (chlorine) → CC(C)(C)c1cc(Cl)cc(CCCN)c1 + Cl (hydrogen chloride): chlorination of the aromatic ring, -1.300, -1.276, 21.6
CC(C)(C)c1cccc(CCCN)c1 + ClCl (chlorine) → CC(C)(C)c1cccc(CC(Cl)CN)c1 + Cl (hydrogen chloride): chlorination of a saturated carbon, -1.410, -1.369, 23.1
CC(C)(C)c1cccc(CCCN)c1 + C (methane) → CC(C)C (isobutane) + Cc1cccc(CCCN)c1: exchange of groups with methane, 0.150, 0.013, -0.2
CC(C)(C)c1cccc(CCCN)c1 + O[N+](=O)[O-] (nitric acid) → CC(C)(C)c1cccc(CCCN)c1[N+](=O)[O-] + O (water): nitration of the aromatic ring with nitric acid, -1.034, -0.956, 16.2
C=CCOC(=O)OCO + O (water) → C=CCO (allyl alcohol) + O=C(O)OCO: hydrolysis of the C(=O)-O bond, 0.160, 0.103, -1.7
C=CCOC(=O)OCO + Cl (hydrogen chloride) → O=C(OCO)OCCCCl: addition of hydrogen chloride to the C=C bond, -0.677, -0.205, 3.5
C=CCOC(=O)OCO + O (water) → CC(O)COC(=O)OCO: addition of water to the C=C bond, -0.631, -0.140, 2.4
C=CCOC(=O)OCO + O (water) → C=CCOC(=O)O + OCO: hydrolysis of the C(=O)-O bond, 0.150, 0.096, -1.6
C=CCOC(=O)OCO + ClCl (chlorine) → C=CCOC(=O)OC(O)Cl + Cl (hydrogen chloride): chlorination of a saturated carbon, -1.291, -1.262, 21.3
C=CCOC(=O)OCO + Cl (hydrogen chloride) → CC(Cl)COC(=O)OCO: addition of hydrogen chloride to the C=C bond, -0.779, -0.309, 5.2
C=CCOC(=O)OCO + O (water) → O=C(OCO)OCCCO: addition of water to the C=C bond, -0.449, 0.038, -0.6
C=CCOC(=O)OCO + Br (hydrogen bromide) → CC(Br)COC(=O)OCO: addition of hydrogen bromide to the C=C bond, -0.852, -0.380, 6.4
O=C(O)Cc1cc(B(O)O)[nH]n1 + ClCl (chlorine) → O=C(O)Cc1n[nH]c(B(O)O)c1Cl + Cl (hydrogen chloride): chlorination of the aromatic ring, -1.253, -1.216, 20.6
O=C(O)Cc1cc(B(O)O)[nH]n1 + CO (methanol) → COC(=O)Cc1cc(B(O)O)[nH]n1 + O (water): esterification with methanol, -0.204, -0.143, 2.4
O=C(O)Cc1cc(B(O)O)[nH]n1 + C (methane) → CCc1cc(B(O)O)[nH]n1 + O=CO (formic acid): exchange of groups with methane, 0.391, 0.298, -5.0
O=C(O)Cc1cc(B(O)O)[nH]n1 + C (methane) → CC(=O)O (acetic acid) + Cc1cc(B(O)O)[nH]n1: exchange of groups with methane, 0.055, -0.087, 1.5
O=C(O)Cc1cc(B(O)O)[nH]n1 + ClCl (chlorine) → O=C(O)C(Cl)c1cc(B(O)O)[nH]n1 + Cl (hydrogen chloride): chlorination of a saturated carbon, -1.056, -1.027, 17.4
O=C(O)Cc1cc(B(O)O)[nH]n1 + CN (methylamine) → CNC(=O)Cc1cc(B(O)O)[nH]n1 + O (water): condensation of the acid with methylamine, -0.369, -0.333, 5.6
O=C(O)Cc1cc(B(O)O)[nH]n1 + O[N+](=O)[O-] (nitric acid) → O=C(O)Cc1n[nH]c(B(O)O)c1[N+](=O)[O-] + O (water): nitration of the aromatic ring with nitric acid, -1.471, -1.351, 22.8
O=C(O)Cc1cc(B(O)O)[nH]n1 → Cc1cc(B(O)O)[nH]n1 + O=C=O (carbon dioxide): loss of carbon dioxide, -0.339, -0.827, 14.0
O=[N+]([O-])CN=CCCc1ccccc1 + C (methane) → C=NC[N+](=O)[O-] + CCCc1ccccc1: exchange of groups with methane, 0.439, 0.300, -5.1
O=[N+]([O-])CN=CCCc1ccccc1 + O[N+](=O)[O-] (nitric acid) → O=[N+]([O-])CN=CCCc1ccc([N+](=O)[O-])cc1 + O (water): nitration of the aromatic ring with nitric acid, -1.315, -1.239, 20.9
O=[N+]([O-])CN=CCCc1ccccc1 + O[N+](=O)[O-] (nitric acid) → O=[N+]([O-])CN=CCCc1ccccc1[N+](=O)[O-] + O (water): nitration of the aromatic ring with nitric acid, -1.226, -1.126, 19.0
O=[N+]([O-])CN=CCCc1ccccc1 + ClCl (chlorine) → O=[N+]([O-])CN=CCCc1ccccc1Cl + Cl (hydrogen chloride): chlorination of the aromatic ring, -1.276, -1.225, 20.7
O=[N+]([O-])CN=CCCc1ccccc1 + C (methane) → CCC=NC[N+](=O)[O-] + Cc1ccccc1 (toluene): exchange of groups with methane, 0.139, -0.014, 0.2
O=[N+]([O-])CN=CCCc1ccccc1 + ClCl (chlorine) → O=[N+]([O-])CN=CCCc1cccc(Cl)c1 + Cl (hydrogen chloride): chlorination of the aromatic ring, -1.272, -1.235, 20.9
O=[N+]([O-])CN=CCCc1ccccc1 + 3 [H][H] (hydrogen) → NCN=CCCc1ccccc1 + 2 O (water): reduction of the nitro group with hydrogen, -4.651, -4.504, 76.1
O=[N+]([O-])CN=CCCc1ccccc1 + ClCl (chlorine) → O=[N+]([O-])CN=CC(Cl)Cc1ccccc1 + Cl (hydrogen chloride): chlorination of a saturated carbon, -1.253, -1.220, 20.6